Relaxed molecules, computed positions (bohr). Atoms in the order of the SMILES, hydrogens last

18
C7H7NO3
O -0.950 -6.387 -0.947
N -2.608 -4.780 -1.020
O -4.830 -5.198 -1.481
C -1.873 -2.148 -0.517
C -3.676 -0.270 -0.752
C -2.940 2.212 -0.299
C -0.462 2.761 0.380
C 1.327 0.837 0.616
C 3.998 1.441 1.407
O 4.941 3.679 0.283
C 0.613 -1.646 0.149
H -5.583 -0.755 -1.284
H -4.306 3.719 -0.478
H 0.110 4.691 0.721
H 4.064 1.783 3.436
H 5.218 -0.177 1.008
H 5.012 3.421 -1.511
H 1.944 -3.185 0.289

Bonds of each atom but hydrogen, with their lengths:
O1: N2 2.310
N2: O1 2.310, O3 2.307, C4 2.779
O3: N2 2.307
C4: N2 2.779, C5 2.614, C11 2.622
C5: C4 2.614, C6 2.628, H12 2.038
C6: C5 2.628, C7 2.627, H13 2.042
C7: C6 2.627, C8 2.638, H14 2.042
C8: C7 2.638, C9 2.850, C11 2.625
C9: C8 2.850, O10 2.676, H15 2.059, H16 2.065
O10: C9 2.676, H17 1.814
C11: C4 2.622, C8 2.625, H18 2.040

Double bond: O1=N2
Aromatic bonds: C4:C5, C4:C11, C5:C6, C6:C7, C7:C8, C8:C11

SMILES: O=[N+]([O-])c1cccc(CO)c1


7
CH4N2
N -1.689 0.949 -1.699
C -0.485 -0.447 -0.153
N 1.862 0.204 0.726
H -3.328 0.104 -2.210
H -1.140 -2.275 0.534
H 2.415 -0.547 2.375
H 2.367 2.013 0.429

Bonds of each atom but hydrogen, with their lengths:
N1: C2 2.406, H4 1.913
C2: N1 2.406, N3 2.589, H5 2.060
N3: C2 2.589, H6 1.894, H7 1.902

Double bond: N1=C2

SMILES: N=CN


16
C5H8ClNO
C 0.929 -2.862 1.852
N -0.684 -0.992 0.639
C -1.105 -1.347 -1.906
C -1.876 0.188 -3.768
Cl -2.511 3.396 -3.590
C -0.472 1.520 1.664
C 1.841 2.967 0.798
O 3.550 2.036 -0.384
H 2.932 -2.527 1.482
H 0.425 -4.733 1.170
H 0.601 -2.810 3.881
H -0.825 -3.286 -2.494
H -2.164 -0.571 -5.631
H -0.382 1.390 3.724
H -2.138 2.639 1.217
H 1.874 4.984 1.347

Bonds of each atom but hydrogen, with their lengths:
C1: N2 2.751, H9 2.064, H10 2.054, H11 2.056
N2: C1 2.751, C3 2.604, C6 2.721
C3: N2 2.604, C4 2.533, H12 2.045
C4: C3 2.533, Cl5 3.275, H13 2.032
Cl5: C4 3.275
C6: N2 2.721, C7 2.862, H14 2.066, H15 2.056
C7: C6 2.862, O8 2.277, H16 2.091
O8: C7 2.277

Double bonds: C3=C4, C7=O8

C3=C4 Z: N2 and Cl5 on the same side

SMILES: CN(/C=C\Cl)CC=O